Conformers, calculated (isolated molecules, atoms numbered as in the SMILES, hydrogens last, from a machine-learned potential, ±0.1 kcal/mol)

**CO/C(O)=C\C(=O)CC#N**

conformer,shape,energy above the lowest (kcal/mol)
1,C1-O2-C3-O4 32°; O2-C3-O4-H14 -175°; C3-C5-C6-O7 -172°; C5-C6-C8-C9 55°,0.00
2,C1-O2-C3-O4 1°; O2-C3-O4-H14 -180°; C3-C5-C6-O7 180°; C5-C6-C8-C9 -180°,2.23

**CO/C(O)=C/C(=O)CC=O**

conformer,shape,energy above the lowest (kcal/mol)
1,C1-O2-C3-O4 180°; O2-C3-O4-H14 -180°; C3-C5-C6-O7 -1°; C5-C6-C8-C9 119°; C6-C8-C9-O10 -137°; hydrogen bond O4-H···O7 1.55 Å,0.00
2,C1-O2-C3-O4 179°; O2-C3-O4-H14 -179°; C3-C5-C6-O7 0°; C5-C6-C8-C9 54°; C6-C8-C9-O10 -10°; hydrogen bond O4-H···O7 1.57 Å,1.54

**CO/C(O)=C\C(=O)CCC#N**

conformer,shape,energy above the lowest (kcal/mol)
1,C1-O2-C3-O4 -23°; O2-C3-O4-H15 175°; C3-C5-C6-O7 -178°; C5-C6-C8-C9 -93°; C6-C8-C9-C10 69°,0.00
2,C1-O2-C3-O4 -7°; O2-C3-O4-H15 178°; C3-C5-C6-O7 177°; C5-C6-C8-C9 -172°; C6-C8-C9-C10 73°,0.72
3,C1-O2-C3-O4 11°; O2-C3-O4-H15 -178°; C3-C5-C6-O7 -178°; C5-C6-C8-C9 -82°; C6-C8-C9-C10 174°,1.14
4,C1-O2-C3-O4 -1°; O2-C3-O4-H15 179°; C3-C5-C6-O7 -1°; C5-C6-C8-C9 179°; C6-C8-C9-C10 180°,1.31
5,C1-O2-C3-O4 2°; O2-C3-O4-H15 -179°; C3-C5-C6-O7 -180°; C5-C6-C8-C9 -75°; C6-C8-C9-C10 150°,1.33

**CO/C(O)=C/C(=O)CCCO**

conformer,shape,energy above the lowest (kcal/mol)
1,C1-O2-C3-O4 0°; O2-C3-O4-H15 180°; C3-C5-C6-O7 -1°; C5-C6-C8-C9 -168°; C6-C8-C9-C10 79°; hydrogen bond O4-H···O7 1.47 Å; hydrogen bond O11-H···O7 2.09 Å,0.00
2,C1-O2-C3-O4 -179°; O2-C3-O4-H15 180°; C3-C5-C6-O7 0°; C5-C6-C8-C9 -165°; C6-C8-C9-C10 79°; hydrogen bond O4-H···O7 1.57 Å; hydrogen bond O11-H···O7 2.17 Å,1.09

**CO/C(O)=C\C(=O)CCCO**

conformer,shape,energy above the lowest (kcal/mol)
1,C1-O2-C3-O4 -7°; O2-C3-O4-H15 179°; C3-C5-C6-O7 -179°; C5-C6-C8-C9 177°; C6-C8-C9-C10 84°; hydrogen bond O11-H···O7 1.96 Å,0.00
2,C1-O2-C3-O4 -16°; O2-C3-O4-H15 177°; C3-C5-C6-O7 173°; C5-C6-C8-C9 116°; C6-C8-C9-C10 -65°,1.47
3,C1-O2-C3-O4 5°; O2-C3-O4-H15 -179°; C3-C5-C6-O7 -178°; C5-C6-C8-C9 177°; C6-C8-C9-C10 178°,2.09
4,C1-O2-C3-O4 1°; O2-C3-O4-H15 -179°; C3-C5-C6-O7 -178°; C5-C6-C8-C9 177°; C6-C8-C9-C10 178°,2.46
5,C1-O2-C3-O4 3°; O2-C3-O4-H15 -180°; C3-C5-C6-O7 179°; C5-C6-C8-C9 -179°; C6-C8-C9-C10 73°,2.57

**CO/C(O)=C/C(=O)CCO**

conformer,shape,energy above the lowest (kcal/mol)
1,C1-O2-C3-O4 1°; O2-C3-O4-H14 -180°; C3-C5-C6-O7 0°; C5-C6-C8-C9 169°; C6-C8-C9-O10 66°; hydrogen bond O4-H···O7 1.48 Å; hydrogen bond O10-H···O7 2.09 Å,0.00
2,C1-O2-C3-O4 -179°; O2-C3-O4-H14 -180°; C3-C5-C6-O7 0°; C5-C6-C8-C9 171°; C6-C8-C9-O10 65°; hydrogen bond O4-H···O7 1.58 Å; hydrogen bond O10-H···O7 2.11 Å,1.16